## Enthalpies of homolysis (calculated, gas phase, 298.15 K, ±0.02 eV)

### O=C1CCC(CO)N1

bond	radicals formed	enthalpy of homolysis (eV)
C-C	O=C1CC[CH]N1 + [CH2]O	3.546
C-O	[CH2]C1CCC(=O)N1 + hydroxyl radical, [OH]	4.119
C-H	O=C1[CH]CC(CO)N1 + hydrogen atom, [H]	4.106
C-H	O=C1C[CH]C(CO)N1 + hydrogen atom, [H]	4.259
C-H	O=C1CC[C](CO)N1 + hydrogen atom, [H]	3.998
C-H	O=C1CCC([CH]O)N1 + hydrogen atom, [H]	4.155
O-H	[O]CC1CCC(=O)N1 + hydrogen atom, [H]	4.594
N-H	O=C1CCC(CO)[N]1 + hydrogen atom, [H]	4.666

### CCC1CC(C)C1

bond	radicals formed	enthalpy of homolysis (eV)
C-C	methyl radical, [CH3] + [CH2]C1CC(C)C1	3.845
C-C	ethyl radical, [CH2]C + CC1C[CH]C1	3.897
C-C	CCC1C[CH]C1 + methyl radical, [CH3]	3.926
C-H	[CH2]CC1CC(C)C1 + hydrogen atom, [H]	4.398
C-H	C[CH]C1CC(C)C1 + hydrogen atom, [H]	4.261
C-H	CC[C]1CC(C)C1 + hydrogen atom, [H]	4.277
C-H	CCC1[CH]C(C)C1 + hydrogen atom, [H]	4.373
C-H	CCC1C[C](C)C1 + hydrogen atom, [H]	4.257
C-H	[CH2]C1CC(CC)C1 + hydrogen atom, [H]	4.358

### CC(=O)OC=CCc1ccccc1

bond	radicals formed	enthalpy of homolysis (eV)
C-C	methyl radical, [CH3] + O=[C]OC=CCc1ccccc1	4.099
C-O	acetyl radical, C[C]=O + [O]C=CCc1ccccc1	3.170
C-O	CC([O])=O + [CH]=CCc1ccccc1	4.365
C-C	[CH]=COC(C)=O + benzyl radical, [CH2]c1ccccc1	3.962
C-C	[CH2]C=COC(C)=O + phenyl radical, [c]1ccccc1	3.773
C-H	[CH2]C(=O)OC=CCc1ccccc1 + hydrogen atom, [H]	4.261
C-H	CC(=O)O[C]=CCc1ccccc1 + hydrogen atom, [H]	4.852
C-H	CC(=O)OC=[C]Cc1ccccc1 + hydrogen atom, [H]	4.816
C-H	CC(=O)OC=C[CH]c1ccccc1 + hydrogen atom, [H]	3.508
C-H	CC(=O)OC=CCc1[c]cccc1 + hydrogen atom, [H]	4.882
C-H	CC(=O)OC=CCc1c[c]ccc1 + hydrogen atom, [H]	4.877
C-H	CC(=O)OC=CCc1cc[c]cc1 + hydrogen atom, [H]	4.896